Bonds broken and formed, computed (isolated molecules, 298.15 K, bond dissociation enthalpies in kcal/mol, from a machine-learned potential, ±0.5 kcal/mol)

CC(C)c1cc(O)[nH]n1 + ClCl (chlorine) -> CC(Cl)c1cc(O)[nH]n1 + CCl (chloromethane); broken C-C in CC(C)c1cc(O)[nH]n1 78.3, Cl-Cl in ClCl (chlorine) 57.8; formed C-Cl in CC(Cl)c1cc(O)[nH]n1 73.9, C-Cl in CCl (chloromethane) 83.6; ΔH 136.1 - 157.5 = -21.4 kcal/mol